Reaction energies, calculated (isolated molecules, 298.15 K, ±0.03 eV)

reaction: heat of reaction (eV) | Gibbs energy of reaction (eV)
CC(C)CC(CC=O)Cc1ccccc1 + methane (C) → propane (CCC) + CCC(CC=O)Cc1ccccc1: 0.185 | 0.108
CC(C)CC(CC=O)Cc1ccccc1 + methane (C) → CCC(C)C + O=CCCCc1ccccc1: 0.156 | 0.054
CC(C)CC(CC=O)S(C)=O + hydrogen cyanide (C#N) → CC(C)CC(CC(O)C#N)S(C)=O: -0.663 | -0.143
CC(C)CC(CC=O)S(C)=O + methane (C) → propane (CCC) + CCC(CC=O)S(C)=O: 0.190 | 0.111
CC(C)CC(N)CC=O + methanol (CO) → COC(O)CC(N)CC(C)C: -0.637 | -0.044
CC(C)CC(N)CC=O + methylamine (CN) → CN=CCC(N)CC(C)C + water (O): -0.159 | -0.109
CC(CC=O)B(O)O + hydroxylamine (NO) → CC(CC=NO)B(O)O + water (O): -0.526 | -0.471
CC(CC=O)B(O)O + hydrogen ([H][H]) → CC(CCO)B(O)O: -0.724 | -0.352
CC(CC=O)C(C)(C)C + hydrogen peroxide (OO) → CC(CC(=O)O)C(C)(C)C + water (O): -3.852 | -3.795
CC(CC=O)C(C)(C)C + hydroxylamine (NO) → CC(CC=NO)C(C)(C)C + water (O): -0.553 | -0.501
CC(CC=O)C(F)(F)F + chlorine (ClCl) → CC(C(Cl)C=O)C(F)(F)F + hydrogen chloride (Cl): -1.090 | -1.060
CC(CC=O)C(F)(F)F + methane (C) → CC(C)CC=O + fluoroform (FC(F)F): 0.418 | 0.343